Bond strengths (computed, isolated molecules, 298.15 K, ±2 kJ/mol)

**CC(CCC(=O)O)C(C)(C)C**

bond: radicals formed, bond dissociation enthalpy (kJ/mol)
- C-C: [CH3] + CC(C)(C)[CH]CCC(=O)O, 360.6
- C-C: C[CH]C(C)(C)C + [CH2]CC(=O)O, 360.1
- C-C: [CH2]C(C)C(C)(C)C + [CH2]C(=O)O, 356.3
- C-C: [CH2]CC(C)C(C)(C)C + O=[C]O, 389.2
- C-O: CC(CC[C]=O)C(C)(C)C + [OH], 458.3
- C-C: C[CH]CCC(=O)O + C[C](C)C, 344.0
- C-C: C[C](C)C(C)CCC(=O)O + [CH3], 357.2
- C-H: [CH2]C(CCC(=O)O)C(C)(C)C + [H], 419.5
- C-H: C[C](CCC(=O)O)C(C)(C)C + [H], 408.3
- C-H: CC([CH]CC(=O)O)C(C)(C)C + [H], 412.9
- C-H: CC(C[CH]C(=O)O)C(C)(C)C + [H], 391.3
- O-H: CC(CCC([O])=O)C(C)(C)C + [H], 457.5
- C-H: [CH2]C(C)(C)C(C)CCC(=O)O + [H], 425.7

**CC(=O)NCS(=O)(=O)NCC(F)(F)F**

- C-C: [CH3] + O=[C]NCS(=O)(=O)NCC(F)(F)F, 380.8
- C-N: C[C]=O + [NH]CS(=O)(=O)NCC(F)(F)F, 414.7
- C-N: CC([NH])=O + [CH2]S(=O)(=O)NCC(F)(F)F, 412.6
- C-S: [CH2]NC(C)=O + O=[S](=O)NCC(F)(F)F, 291.1
- N-S: CC(=O)NC[S](=O)=O + [NH]CC(F)(F)F, 313.6
- C-N: CC(=O)NCS([NH])(=O)=O + [CH2]C(F)(F)F, 379.2
- C-C: [CH2]NS(=O)(=O)CNC(C)=O + F[C](F)F, 393.5
- C-F: CC(=O)NCS(=O)(=O)NC[C](F)F + [F], 535.4
- C-H: [CH2]C(=O)NCS(=O)(=O)NCC(F)(F)F + [H], 411.9
- N-H: CC(=O)[N]CS(=O)(=O)NCC(F)(F)F + [H], 464.7
- C-H: CC(=O)N[CH]S(=O)(=O)NCC(F)(F)F + [H], 394.7
- N-H: CC(=O)NCS(=O)(=O)[N]CC(F)(F)F + [H], 446.1
- C-H: CC(=O)NCS(=O)(=O)N[CH]C(F)(F)F + [H], 408.7

**CCc1cc2cccc(CN)c2[nH]1**

- C-C: [CH3] + [CH2]c1cc2cccc(CN)c2[nH]1, 312.6
- C-C: [CH2]C + NCc1cccc2c[c][nH]c12, 459.0
- C-C: CCc1cc2ccc[c]c2[nH]1 + [CH2]N, 416.0
- C-N: [CH2]c1cccc2cc(CC)[nH]c12 + [NH2], 315.0
- C-H: [CH2]Cc1cc2cccc(CN)c2[nH]1 + [H], 424.3
- C-H: C[CH]c1cc2cccc(CN)c2[nH]1 + [H], 354.6
- C-H: CCc1[c]c2cccc(CN)c2[nH]1 + [H], 499.7
- C-H: CCc1cc2[c]ccc(CN)c2[nH]1 + [H], 472.6
- C-H: CCc1cc2c[c]cc(CN)c2[nH]1 + [H], 472.3
- C-H: CCc1cc2cc[c]c(CN)c2[nH]1 + [H], 472.4
- C-H: CCc1cc2cccc([CH]N)c2[nH]1 + [H], 351.2
- N-H: CCc1cc2cccc(C[NH])c2[nH]1 + [H], 420.8
- N-H: CCC1=Cc2cccc(CN)c2[N]1 + [H], 388.7